Calculated conformers (isolated molecules, atoms numbered as in the SMILES, hydrogens last, ±0.4 kJ/mol)

CP(C)[C@@]12COCC[C@@H]1[C@@H]1CCCC[C@H]1C2

conformer  shape                                                                                                                      ΔE (kJ/mol)
1          C1-P2-C4-C5 48°; P2 on C4 equatorial; C16 on C4 axial; C10 on C9 equatorial; C9 on C10 equatorial; C16 on C15 equatorial   0.00
2          C1-P2-C4-C5 -69°                                                                                                           1.28
3          C1-P2-C4-C5 57°                                                                                                            1.77
4          C1-P2-C4-C5 165°; P2 on C4 equatorial; C16 on C4 axial; C10 on C9 equatorial; C9 on C10 equatorial; C16 on C15 equatorial  4.59
5          C1-P2-C4-C5 176°                                                                                                           4.89

CP(C)[C@@]12COCC[C@@H]1[C@H]1CCCC[C@@H]1C2

conformer  shape                                                                                                                 ΔE (kJ/mol)
1          C1-P2-C4-C5 -56°; P2 on C4 axial; C16 on C4 equatorial; C10 on C9 axial; C9 on C10 equatorial; C16 on C15 equatorial  0.00
2          C1-P2-C4-C5 63°                                                                                                       7.01
3          C1-P2-C4-C5 -62°                                                                                                      9.62
4          C1-P2-C4-C5 180°                                                                                                      11.56
5          C1-P2-C4-C5 -48°                                                                                                      23.95

CP(C)[C@@]12COCC[C@@H]1[C@H]1CCCC[C@H]1C2

conformer  shape                                                                                                             ΔE (kJ/mol)
1          C1-P2-C4-C5 -46°; P2 on C4 axial; C16 on C4 equatorial; C10 on C9 axial; C9 on C10 axial; C16 on C15 equatorial   0.00
2          C1-P2-C4-C5 70°; P2 on C4 axial; C16 on C4 equatorial; C10 on C9 axial; C9 on C10 axial; C16 on C15 equatorial    2.23
3          C1-P2-C4-C5 -177°; P2 on C4 axial; C16 on C4 equatorial; C10 on C9 axial; C9 on C10 axial; C16 on C15 equatorial  2.73
4          C1-P2-C4-C5 -60°                                                                                                  4.99
5          C1-P2-C4-C5 66°                                                                                                   10.36

CP(C)[C@@]12CS[C@@]1(C(N)=O)[C@H](NC(=O)Nc1ccncn1)CN2

conformer  shape                                                                                                                                                                ΔE (kJ/mol)
1          C1-P2-C4-C5 -29°; S6-C7-C8-N9 -102°; C7-C8-N9-H32 -174°; C7-C11-N12-C13 177°; C11-N12-C13-O14 2°; hydrogen bond N9-H···N23 2.01 Å; hydrogen bond N12-H···O10 1.98 Å  0.00
2          C1-P2-C4-C5 -27°; S6-C7-C8-N9 25°; C7-C8-N9-H32 177°; C7-C11-N12-C13 65°; C11-N12-C13-O14 9°; hydrogen bond N23-H···O10 2.17 Å                                       4.05
3          C1-P2-C4-C5 -30°; S6-C7-C8-N9 76°; C7-C8-N9-H32 -30°; C7-C11-N12-C13 169°; C11-N12-C13-O14 -6°; hydrogen bond N23-H···O10 2.10 Å                                     14.78
4          C1-P2-C4-C5 -28°; S6-C7-C8-N9 -10°; C7-C8-N9-H32 173°; C7-C11-N12-C13 101°; C11-N12-C13-O14 8°; hydrogen bond N12-H···O10 2.05 Å                                     15.64

CP(C)[C@@]12CS[C@]1(C(N)=O)[C@H](NC(=O)Nc1ccncn1)CN2

conformer  shape                                                                                                                                                             ΔE (kJ/mol)
1          C1-P2-C4-C5 70°; S6-C7-C8-N9 -126°; C7-C8-N9-H32 9°; C7-C11-N12-C13 108°; C11-N12-C13-O14 -2°; hydrogen bond N9-H···O14 1.92 Å; hydrogen bond N12-H···N21 1.92 Å  0.00
2          C1-P2-C4-C5 166°; S6-C7-C8-N9 0°; C7-C8-N9-H32 9°; C7-C11-N12-C13 76°; C11-N12-C13-O14 14°; hydrogen bond N12-H···N21 1.94 Å                                      2.79
3          C1-P2-C4-C5 -49°; S6-C7-C8-N9 1°; C7-C8-N9-H32 -18°; C7-C11-N12-C13 55°; C11-N12-C13-O14 6°; hydrogen bond N12-H···N21 1.93 Å                                     3.76
4          C1-P2-C4-C5 55°; S6-C7-C8-N9 154°; C7-C8-N9-H32 175°; C7-C11-N12-C13 104°; C11-N12-C13-O14 15°; hydrogen bond N12-H···N21 1.92 Å                                  7.74

CP(C)[C@@]12NCC[C@@]1(/C=N/O)C[C@H]1[C@H](CCN1C(C)(C)C)S2

conformer  shape                                                                                                                                                                                            ΔE (kJ/mol)
1          C1-P2-C4-N5 49°; C7-C8-C9-N10 40°; C9-N10-O11-H35 176°; C16-N17-C18-C19 -58°; P2 on C4 axial; N5 on C4 equatorial; C7 on C8 equatorial; C9 on C8 axial; N17 on C13 axial; C15 on C14 equatorial  0.00
2          C1-P2-C4-N5 57°; C7-C8-C9-N10 33°; C9-N10-O11-H35 177°; C16-N17-C18-C19 -57°; P2 on C4 axial; N5 on C4 equatorial; C7 on C8 equatorial; C9 on C8 axial; N17 on C13 axial; C15 on C14 equatorial  1.84
3          C1-P2-C4-N5 -47°; C7-C8-C9-N10 98°; C9-N10-O11-H35 -179°; C16-N17-C18-C19 55°                                                                                                                    8.34